Conformers, computed (gas phase, atoms numbered as in the SMILES, hydrogens last, from a machine-learned potential, ±0.1 kcal/mol):

CC[C@@H]1C[N@@]1Oc1ccccc1:

conformer: shape, energy above the lowest (kcal/mol)
1: C1-C2-C3-C4 154°; C4-N5-O6-C7 174°; N5-O6-C7-C8 7°, 0.00
2: C1-C2-C3-C4 151°; C4-N5-O6-C7 172°; N5-O6-C7-C8 12°, 0.03
3: C1-C2-C3-C4 -86°; C4-N5-O6-C7 160°; N5-O6-C7-C8 180°, 0.20
4: C1-C2-C3-C4 -87°; C4-N5-O6-C7 -99°; N5-O6-C7-C8 3°, 0.28

CC[C@@H]1C[N@@]1[SiH3]:

1: C1-C2-C3-C4 148°, 0.00
2: C1-C2-C3-C4 -87°, 0.40
3: C1-C2-C3-C4 26°, 0.90

CC[C@@H]1CN1c1ccc(C)cc1:

1: C1-C2-C3-C4 148°; C4-N5-C6-C7 128°, 0.00
2: C1-C2-C3-C4 -87°; C4-N5-C6-C7 129°, 0.58
3: C1-C2-C3-C4 26°; C4-N5-C6-C7 130°, 1.00
4: C1-C2-C3-C4 -90°; C4-N5-C6-C7 -143°, 1.93
5: C1-C2-C3-C4 150°; C4-N5-C6-C7 35°, 3.11

CC[N@@]1C[C@@H]1C#N:

1: C1-C2-N3-C4 -154°, 0.00
2: C1-C2-N3-C4 88°, 0.09

CC[N@@]1C[C@H]1C#N:

1: C1-C2-N3-C4 -156°, 0.00
2: C1-C2-N3-C4 89°, 0.32

CC[N@@]1C[C@@H]1C(C)=O:

1: C1-C2-N3-C4 -155°; C4-C5-C6-C7 -52°, 0.00
2: C1-C2-N3-C4 -153°; C4-C5-C6-C7 -34°, 0.05
3: C1-C2-N3-C4 87°; C4-C5-C6-C7 -51°, 0.16
4: C1-C2-N3-C4 88°; C4-C5-C6-C7 -36°, 0.23